Computed electron affinities of radicals (gas phase, 298.15 K, ±0.4 kcal/mol)

| radical | anion | electron affinity (kcal/mol) |
| --- | --- | --- |
| ClC1C[N]COC1 | ClC1C[N-]COC1 | 39.9 |